Computed reaction enthalpies from bond strengths (isolated molecules, 298.15 K, bond dissociation enthalpies in kJ/mol, ±2 kJ/mol):

CC(=O)NCC=NCC(=O)O + Cl (hydrogen chloride) -> CCl (chloromethane) + O=CNCC=NCC(=O)O: ΔH 60 kJ/mol
  broken: C-C in CC(=O)NCC=NCC(=O)O 372, Cl-H in Cl (hydrogen chloride) 431
  formed: C-Cl in CCl (chloromethane) 350, C-H in O=CNCC=NCC(=O)O 393